# Geometry (calculated, gas phase, Å, at the energy minimum)

25
C9H13NOS
N -0.9986 -0.7645 2.3470
C 2.2497 0.7348 1.5737
H -1.7292 -0.8337 3.0420
C 0.4919 -0.1837 -1.7857
C 1.1752 0.6188 1.0367
S 0.9014 -2.6179 -1.9960
H -0.1371 -2.7820 0.2129
C -0.4193 1.6589 -0.5844
C -0.1695 -0.7351 -0.5405
H 0.2783 1.8039 -2.6768
H 1.5529 0.0080 -1.5775
C -1.2124 0.4003 1.4980
C -0.1423 0.4710 0.4094
H -1.4294 2.0369 -0.4263
C -0.2501 1.1103 -2.0281
H 3.2007 0.8456 2.0330
H 1.4347 -1.9406 0.2774
H 0.2682 2.4772 -0.3841
H -0.1238 -0.6644 2.8478
H -1.2163 1.3541 2.0395
C 0.5080 -2.0620 -0.2787
H -1.2167 -0.9163 -0.8017
H -2.1804 0.2942 1.0055
H -1.2167 0.8856 -2.4784
O 0.3808 -1.1992 -2.7647

Structure: C#C[C@@]1(CN)CC[C@@H]2OSC[C@H]21

25
C9H13NOS
C -0.0666 0.5023 -0.0255
H -0.7511 -2.6561 -0.3272
H -1.5613 -0.8105 0.8768
C 0.2342 1.6554 0.8245
H 0.1221 -1.3518 -2.1296
C 1.1628 0.0312 -0.8252
H -1.6031 2.1703 -2.4981
C 0.1606 -0.8782 2.1659
H 1.3814 0.7067 -1.6480
H -1.5009 0.0202 -1.5587
H -2.0922 1.1219 -0.3186
C -1.2310 0.8881 -0.9555
S 0.4924 -2.6360 2.3180
H 1.0977 -0.3269 2.2212
H -0.6777 2.8113 -1.3228
O 1.0122 -2.6729 0.7368
C 0.0500 -1.9645 -0.0634
H 2.0267 -0.0039 -0.1605
H 0.6825 3.4785 2.0977
C 0.7836 -1.3803 -1.2640
H -0.5009 -0.5439 2.9616
N -0.8510 1.9672 -1.8548
H 1.6416 -1.9972 -1.5217
C -0.4770 -0.7623 0.7752
C 0.4651 2.6313 1.4958

Structure: C#C[C@@]1(CN)CC[C@H]2OSC[C@H]21